# Computed enthalpies of homolysis (gas phase, 298.15 K, ±0.5 kcal/mol)

## CCc1c[nH]cn1

{"bond": "C-C", "radicals_formed": "methyl radical, [CH3] + [CH2]c1c[nH]cn1", "enthalpy_of_homolysis_kcal_per_mol": 78.9}
{"bond": "C-H", "radicals_formed": "C[CH]c1c[nH]cn1 + hydrogen atom, [H]", "enthalpy_of_homolysis_kcal_per_mol": 88.6}
{"bond": "N-H", "radicals_formed": "CCC1=C[N]C=N1 + hydrogen atom, [H]", "enthalpy_of_homolysis_kcal_per_mol": 93.8}
{"bond": "C-H", "radicals_formed": "[CH2]Cc1c[nH]cn1 + hydrogen atom, [H]", "enthalpy_of_homolysis_kcal_per_mol": 101.9}
{"bond": "C-C", "radicals_formed": "ethyl radical, [CH2]C + [c]1c[nH]cn1", "enthalpy_of_homolysis_kcal_per_mol": 108.4}
{"bond": "C-H", "radicals_formed": "CCc1c[nH][c]n1 + hydrogen atom, [H]", "enthalpy_of_homolysis_kcal_per_mol": 116.4}
{"bond": "C-H", "radicals_formed": "CCc1[c][nH]cn1 + hydrogen atom, [H]", "enthalpy_of_homolysis_kcal_per_mol": 120.3}

## CCc1nc(C(=O)OC)c[nH]1

{"bond": "C-C", "radicals_formed": "methyl radical, [CH3] + [CH2]c1nc(C(=O)OC)c[nH]1", "enthalpy_of_homolysis_kcal_per_mol": 78.2}
{"bond": "C-H", "radicals_formed": "C[CH]c1nc(C(=O)OC)c[nH]1 + hydrogen atom, [H]", "enthalpy_of_homolysis_kcal_per_mol": 87.1}
{"bond": "C-O", "radicals_formed": "CCc1nc(C([O])=O)c[nH]1 + methyl radical, [CH3]", "enthalpy_of_homolysis_kcal_per_mol": 87.1}
{"bond": "N-H", "radicals_formed": "CCC1=NC(C(=O)OC)=C[N]1 + hydrogen atom, [H]", "enthalpy_of_homolysis_kcal_per_mol": 95.5}
{"bond": "C-H", "radicals_formed": "[CH2]OC(=O)c1c[nH]c(CC)n1 + hydrogen atom, [H]", "enthalpy_of_homolysis_kcal_per_mol": 98.8}
{"bond": "C-O", "radicals_formed": "CCc1nc([C]=O)c[nH]1 + methoxy radical, C[O]", "enthalpy_of_homolysis_kcal_per_mol": 99.5}
{"bond": "C-H", "radicals_formed": "[CH2]Cc1nc(C(=O)OC)c[nH]1 + hydrogen atom, [H]", "enthalpy_of_homolysis_kcal_per_mol": 101.2}
{"bond": "C-C", "radicals_formed": "ethyl radical, [CH2]C + COC(=O)c1c[nH][c]n1", "enthalpy_of_homolysis_kcal_per_mol": 109.1}
{"bond": "C-C", "radicals_formed": "CCc1n[c]c[nH]1 + CO[C]=O", "enthalpy_of_homolysis_kcal_per_mol": 112.3}
{"bond": "C-H", "radicals_formed": "CCc1nc(C(=O)OC)[c][nH]1 + hydrogen atom, [H]", "enthalpy_of_homolysis_kcal_per_mol": 121.1}